Tautomeric equilibria, calculated (gas phase, 298.15 K, ±0.5 kcal/mol)

{"tautomer_a": "CC(=O)CNS(=O)(=O)c1cccc(S)c1", "tautomer_b": "C=C(O)CNS(=O)(=O)C1=CC=CC(=S)C1", "delta_h_a_to_b_kcal_per_mol": 35.4, "delta_g_a_to_b_kcal_per_mol": 36.0}
{"tautomer_a": "CC(=O)CNS(=O)(=O)c1cccc(S)c1", "tautomer_b": "CC(O)=CNS(=O)(=O)C1=CC=CC(=S)C1", "delta_h_a_to_b_kcal_per_mol": 31.3, "delta_g_a_to_b_kcal_per_mol": 31.7}
{"tautomer_a": "CC(=O)CNS(=O)(=O)c1cccc(S)c1", "tautomer_b": "C=C(O)CNS(=O)(=O)c1cccc(S)c1", "delta_h_a_to_b_kcal_per_mol": 11.9, "delta_g_a_to_b_kcal_per_mol": 12.4}
{"tautomer_a": "CC(=O)CNS(=O)(=O)c1cccc(S)c1", "tautomer_b": "CC(=O)CNS(=O)(=O)C1=CC=CC(=S)C1", "delta_h_a_to_b_kcal_per_mol": 23.9, "delta_g_a_to_b_kcal_per_mol": 23.9}
{"tautomer_a": "O=C(C[N+](=O)[O-])OCS", "tautomer_b": "[O-][N+](O)=C=C(O)OCS", "delta_h_a_to_b_kcal_per_mol": 59.5, "delta_g_a_to_b_kcal_per_mol": 59.3}
{"tautomer_a": "O=C(C[N+](=O)[O-])OCS", "tautomer_b": "O=[N+]([O-])C=C(O)OCS", "delta_h_a_to_b_kcal_per_mol": 10.5, "delta_g_a_to_b_kcal_per_mol": 11.7}
{"tautomer_a": "O=C(C[N+](=O)[O-])OCS", "tautomer_b": "O=C(C=[N+]([O-])O)OCS", "delta_h_a_to_b_kcal_per_mol": 7.3, "delta_g_a_to_b_kcal_per_mol": 8.0}
{"tautomer_a": "C=CC1CC(C(N)=O)CO1", "tautomer_b": "C=CC1CC(C(=N)O)CO1", "delta_h_a_to_b_kcal_per_mol": 12.5, "delta_g_a_to_b_kcal_per_mol": 12.5}
{"tautomer_a": "C=CC1CC(C(N)=O)CO1", "tautomer_b": "C=CC1CC(=C(N)O)CO1", "delta_h_a_to_b_kcal_per_mol": 24.4, "delta_g_a_to_b_kcal_per_mol": 23.8}